# Fish of single atoms of Mg and O, Mg7O8, computed

Start (Å):
O 5.47 -0.03 0.02
Mg 3.77 0.82 0.08
O 2.02 1.59 0.04
Mg 0.25 2.51 -0.11
O -1.13 1.62 -0.05
Mg -2.77 0.48 0.01
O -4.22 -0.76 0.07
Mg -5.53 -1.90 -0.03
O -5.51 -0.12 -0.01
Mg -5.51 1.89 -0.01
O -4.19 0.74 0.00
Mg -1.17 -1.64 -0.03
O 0.35 -2.56 -0.12
Mg 2.01 -1.74 -0.06
O 3.74 -0.83 0.10

Relaxed: Mg7O8
Energy released: 2497 kJ/mol, ±2%

# House of single atoms of Cl and Na, Na8Cl8

Start (Å):
Cl -5.95 -0.04 0.02
Na -3.08 0.08 -0.06
Cl -0.28 -0.07 -0.12
Na 2.46 -0.10 -0.09
Cl 5.26 0.16 0.00
Na 5.87 2.05 0.07
Cl 5.86 4.78 -0.02
Na 5.86 7.49 0.00
Cl 4.17 9.56 -0.06
Na 2.24 11.52 0.10
Cl 0.22 13.49 0.05
Na -1.57 12.05 0.01
Cl -3.59 10.03 0.07
Na -5.67 8.18 0.07
Cl -5.91 5.35 0.02
Na -5.84 2.79 0.01

Relaxed: Na8Cl8
Energy released: 299 kJ/mol, ±2%

Relaxed positions (Å):
Cl -4.83 1.10 -0.06
Na -2.66 -0.14 -0.11
Cl -0.31 -0.98 -0.14
Na 2.12 -0.41 -0.08
Cl 4.40 0.63 -0.01
Na 5.69 2.77 0.04
Cl 6.52 5.13 0.09
Na 5.91 7.55 0.09
Cl 4.80 9.80 0.07
Na 2.67 11.11 0.06
Cl 0.32 11.95 0.07
Na -2.10 11.31 0.05
Cl -4.35 10.24 0.02
Na -5.66 8.11 -0.00
Cl -6.54 5.77 -0.00
Na -5.94 3.35 -0.03

Heated to 2200 K, 1.5 ps at each temperature: Na6Cl6 and Na2Cl2

# Spiral of single atoms of H, H28

Start (Å):
H -1.07 -0.00 0.06
H -0.83 -0.91 0.05
H 0.20 -1.57 0.10
H 1.19 -1.36 0.14
H 1.76 -0.60 0.15
H 2.00 0.39 -0.04
H 1.76 1.44 0.06
H 1.06 2.12 0.08
H -0.06 2.62 -0.12
H -0.94 2.50 -0.05
H -2.02 1.99 -0.06
H -2.58 1.23 0.04
H -3.04 0.20 -0.02
H -2.97 -0.86 0.05
H -2.74 -1.87 -0.01
H -2.09 -2.82 0.01
H -1.23 -3.21 0.07
H -0.23 -3.48 -0.02
H 0.90 -3.64 0.01
H 1.88 -3.20 0.06
H 2.80 -2.61 -0.06
H 3.53 -1.72 0.01
H 4.00 -0.90 0.01
H 4.11 0.24 0.13
H 4.11 1.33 0.07
H 3.61 2.40 -0.01
H 3.00 3.02 0.12
H 2.28 3.97 0.00

Relaxed: 13 H2 (hydrogen) and 2 H
Energy released: 13.8 eV, ±2%

Relaxed positions (Å):
H -0.81 2.22 0.09
H -0.86 1.48 0.13
H 0.24 -2.76 0.66
H 0.83 -2.42 0.38
H 2.61 0.20 0.27
H 2.97 0.77 -0.05
H 1.71 3.47 0.32
H 1.91 4.19 0.32
H -1.15 5.06 -0.34
H -1.86 4.86 -0.26
H -5.54 2.92 -0.04
H -5.75 2.21 -0.06
H -6.91 -0.65 0.11
H -6.31 -1.05 -0.06
H -5.08 -3.69 -0.09
H -4.36 -3.51 -0.16
H -1.80 -5.18 -0.10
H 0.78 -6.70 -0.18
H 1.51 -6.82 -0.17
H 4.51 -6.13 -0.42
H 4.22 -5.69 0.10
H 5.77 -3.20 -0.14
H 5.72 -2.49 0.04
H 6.59 0.22 -0.15
H 6.00 0.54 0.18
H 5.82 3.79 0.01
H 3.98 6.22 0.23
H 3.63 6.87 0.20

# Stick-man of single atoms of O and Si, Si10O9

Start (Å):
Si 1.62 0.11 0.01
Si 0.95 1.54 0.07
Si -0.86 1.42 0.01
Si -1.62 -0.04 0.09
Si -0.85 -1.43 -0.06
Si 0.88 -1.48 -0.07
O -0.02 -3.36 -0.05
O 0.05 -5.03 0.03
O -0.09 -6.67 0.00
Si -3.97 0.03 -0.08
Si -2.79 -1.17 0.07
Si 2.42 -2.81 -0.01
Si 3.98 -2.52 -0.02
O -2.82 -11.23 0.06
O -2.00 -9.86 -0.04
O -1.06 -8.61 -0.03
O 1.12 -8.71 -0.02
O 2.03 -9.90 0.04
O 2.84 -11.15 -0.02

Relaxed: Si10O, 2 O3 and O2 (oxygen)
Energy released: 6068 kJ/mol, ±2%

Heated to 2200 K, 1.5 ps at each temperature: Si10O2, O3 and 2 O2 (oxygen)